Distorted molecules, calculated positions (Å) and forces (kcal/mol/Å, ±0.2). Atoms in the order of the SMILES, hydrogens last

## N#Cc1ccc(CC(O)(O)C(F)(F)F)cc1

Energy above the relaxed shape: 36.7 kcal/mol

Positions:
N1 1.908 3.349 4.111
C2 1.533 2.557 3.353
C3 1.070 1.577 2.414
C4 -0.297 1.312 2.301
C5 -0.742 0.365 1.391
C6 0.164 -0.334 0.590
C7 -0.320 -1.337 -0.418
C8 -0.766 -0.653 -1.711
O9 0.210 0.173 -2.262
O10 -1.873 -0.109 -1.195
C11 -1.045 -1.698 -2.804
F12 -1.933 -2.596 -2.377
F13 -1.549 -1.112 -3.891
F14 0.058 -2.351 -3.157
C15 1.527 -0.061 0.713
C16 1.985 0.889 1.618
H17 -0.998 1.850 2.921
H18 -1.799 0.166 1.294
H19 -1.164 -1.901 -0.027
H20 0.479 -2.035 -0.665
H21 0.523 0.761 -1.565
H22 -2.178 0.544 -2.218
H23 2.237 -0.602 0.103
H24 3.041 1.094 1.714

Forces:
N1 0.0 -0.1 -0.1
C2 0.2 0.3 0.4
C3 0.4 -0.3 -0.7
C4 -0.5 -0.5 -0.4
C5 1.6 0.7 2.5
C6 -0.1 -1.0 -1.9
C7 32.2 -24.7 1.0
C8 47.0 -51.4 34.3
O9 -13.4 9.1 -0.6
O10 -80.0 119.8 -145.6
C11 -0.7 0.5 1.9
F12 0.4 0.9 -0.6
F13 -2.3 1.6 -2.3
F14 -0.9 1.2 0.2
C15 -0.2 0.7 0.7
C16 0.4 0.2 0.4
H17 -0.1 0.1 0.3
H18 0.0 0.0 0.6
H19 1.2 -0.1 -1.2
H20 2.3 -2.3 5.2
H21 0.2 0.1 -0.1
H22 12.3 -54.5 106.5
H23 0.3 -0.4 -0.3
H24 -0.2 0.0 -0.1

## O=C(O)/C=C/C=C\CO

Energy above the relaxed shape: 4.9 kcal/mol

Positions:
O1 -1.277 0.117 2.908
C2 -0.071 0.097 2.894
O3 0.668 0.062 4.024
C4 0.781 0.104 1.693
C5 0.221 0.125 0.474
C6 0.995 0.117 -0.751
C7 0.493 0.141 -1.997
C8 -0.953 0.168 -2.380
O9 -1.266 -1.004 -3.171
H10 0.038 0.058 4.755
H11 1.852 0.087 1.836
H12 -0.861 0.143 0.426
H13 2.072 0.086 -0.632
H14 1.183 0.114 -2.831
H15 -1.605 0.208 -1.508
H16 -1.158 1.051 -2.984
H17 -1.096 -1.741 -2.716

Forces:
O1 0.7 0.0 -0.2
C2 -0.5 -0.1 0.7
O3 -0.3 0.1 -0.4
C4 0.1 -0.1 0.0
C5 -0.5 0.2 0.1
C6 0.6 -0.1 0.1
C7 -0.5 1.7 -0.1
C8 0.6 -21.2 1.3
O9 -23.9 120.1 -63.5
H10 0.1 0.0 -0.1
H11 -0.1 0.1 -0.1
H12 0.3 -0.1 0.0
H13 -0.4 -0.2 0.0
H14 0.1 0.0 -0.1
H15 0.2 0.8 -0.3
H16 -1.7 -5.8 -4.7
H17 25.1 -95.5 67.1

## CC(C)(C)[C@H]1N[C@H]1Cc1ccccc1

Energy above the relaxed shape: 49.7 kcal/mol

Positions:
C1 -1.431 -2.108 2.278
C2 -1.255 -0.633 2.239
C3 0.183 -0.253 2.636
C4 -2.302 0.120 3.083
C5 -1.542 -0.248 0.693
N6 -1.181 1.046 0.196
C7 -0.685 -0.312 -0.400
C8 0.787 -0.335 -0.540
C9 1.413 0.271 -1.771
C10 1.723 -0.501 -2.875
C11 2.175 0.037 -4.014
C12 2.268 1.535 -4.066
C13 1.925 2.319 -2.963
C14 1.479 1.657 -1.844
H15 -2.394 -2.483 2.089
H16 -1.219 -2.397 3.441
H17 -0.657 -2.676 1.793
H18 0.259 -0.296 3.641
H19 0.306 0.837 2.378
H20 0.923 -0.910 2.229
H21 -3.276 -0.178 2.781
H22 -2.173 1.132 2.954
H23 -2.157 -0.132 4.171
H24 -2.540 -0.636 0.560
H25 -1.923 1.418 -0.230
H26 -1.184 -0.501 -1.434
H27 1.301 0.059 0.402
H28 1.036 -1.378 -0.476
H29 1.604 -1.585 -2.785
H30 2.431 -0.545 -4.860
H31 2.623 1.991 -4.966
H32 2.036 3.303 -3.018
H33 1.212 2.262 -0.951

Forces:
C1 37.8 -22.9 106.5
C2 11.7 24.3 -56.5
C3 -36.9 40.9 -57.2
C4 33.4 -60.3 24.6
C5 -29.7 -24.8 121.7
N6 78.5 -50.5 43.9
C7 -2.0 57.5 -117.4
C8 46.1 -10.9 51.1
C9 -35.5 18.5 19.6
C10 -8.4 -43.6 28.2
C11 9.9 110.3 -19.9
C12 -2.6 -63.8 5.7
C13 3.6 -110.7 -31.4
C14 -4.2 13.8 41.8
H15 -28.7 -7.6 -13.3
H16 -14.6 8.8 -54.3
H17 3.5 -0.9 -16.4
H18 6.2 -6.7 80.5
H19 8.0 -26.7 -2.1
H20 8.8 -2.1 -12.1
H21 -22.4 -4.2 -3.7
H22 3.9 54.1 -5.7
H23 -4.9 4.9 -22.7
H24 -9.7 5.3 -14.2
H25 -77.3 39.7 -59.0
H26 16.4 -0.6 43.3
H27 -20.7 -2.5 -31.7
H28 11.2 -19.8 -7.7
H29 1.7 7.1 -1.4
H30 5.1 -8.0 -15.5
H31 3.6 3.7 -8.7
H32 6.3 93.2 -1.3
H33 1.8 -15.2 -14.6

## N#CC1=C[C@H](N)C1

Energy above the relaxed shape: 9.6 kcal/mol

Positions:
N1 -0.824 0.569 3.620
C2 -0.534 0.466 2.472
C3 -0.244 0.341 1.130
C4 -0.709 0.886 -0.008
C5 0.284 0.248 -0.871
N6 -0.319 -0.580 -1.996
C7 0.878 -0.478 0.411
H8 -1.550 1.565 -0.199
H9 1.022 0.971 -1.322
H10 -0.888 -1.284 -1.653
H11 0.461 -1.020 -2.511
H12 0.671 -1.557 0.416
H13 1.842 -0.271 0.667

Forces:
N1 18.5 -6.5 -62.1
C2 -31.7 11.8 96.4
C3 32.0 -15.2 -35.5
C4 -28.7 17.2 20.2
C5 18.7 -25.4 -53.1
N6 68.7 55.9 -4.0
C7 -90.2 -5.3 -16.1
H8 11.5 -8.0 -0.1
H9 -17.5 -17.6 6.8
H10 -28.7 -36.2 22.7
H11 -17.1 6.8 8.7
H12 3.8 8.4 -0.7
H13 60.6 14.1 16.8

## N[C@H]1CC[C@H]1C(=O)O

Energy above the relaxed shape: 43.7 kcal/mol

Positions:
N1 -0.886 1.557 0.874
C2 -0.848 0.231 0.619
C3 -1.459 -0.472 -0.728
C4 -0.378 -1.441 -0.698
C5 0.490 -0.711 0.366
C6 1.495 0.282 -0.306
O7 1.585 0.806 -1.365
O8 2.478 0.663 0.686
H9 -0.335 2.048 0.085
H10 -0.465 1.942 1.765
H11 -1.293 -0.140 1.543
H12 -2.558 -0.696 -0.595
H13 -1.242 0.440 -1.452
H14 0.179 -1.503 -1.557
H15 -0.677 -2.536 -0.235
H16 0.953 -1.250 1.174
H17 3.052 1.186 0.197

Forces:
N1 54.5 121.2 -42.3
C2 -9.5 -106.0 33.3
C3 -29.9 124.5 31.1
C4 11.5 -90.6 77.7
C5 -10.8 59.9 -50.5
C6 38.4 -17.8 82.9
O7 -21.9 -3.8 -27.3
O8 -73.4 -55.0 6.3
H9 -29.4 -9.5 37.2
H10 -16.5 -29.1 -30.4
H11 -5.3 -26.4 -5.7
H12 32.4 0.9 -15.1
H13 -19.3 -51.5 14.9
H14 21.1 -19.9 -52.6
H15 15.1 61.6 -34.4
H16 1.6 1.7 5.3
H17 41.3 40.1 -30.3

## C=C/C=C/S[C@H](C=C)OC(F)(F)F

Energy above the relaxed shape: 33.3 kcal/mol

Positions:
C1 -0.879 3.608 -2.554
C2 -0.339 2.690 -1.856
C3 -0.814 1.334 -1.715
C4 -0.210 0.381 -1.045
S5 -0.735 -1.279 -0.913
C6 -0.186 -1.654 0.778
C7 -0.763 -0.666 1.868
C8 0.024 0.024 2.646
O9 1.131 -1.697 0.820
C10 1.673 -2.903 0.777
F11 1.213 -3.767 1.812
F12 1.401 -3.584 -0.298
F13 2.980 -2.820 0.903
H14 -1.856 3.459 -3.150
H15 -0.443 4.722 -2.715
H16 0.625 2.876 -1.414
H17 -1.728 1.139 -2.198
H18 0.795 0.562 -0.474
H19 -0.777 -2.666 0.933
H20 -1.784 -0.539 1.743
H21 1.074 -0.100 2.615
H22 -0.486 0.674 3.303

Forces:
C1 -64.7 127.9 -91.7
C2 59.2 -59.9 44.6
C3 -8.9 23.0 -8.7
C4 67.6 -15.6 50.3
S5 -14.5 5.8 -6.9
C6 -140.9 -6.5 20.0
C7 44.8 -47.5 -70.2
C8 -10.9 2.7 7.4
O9 84.2 -8.6 22.3
C10 8.5 -55.7 44.0
F11 14.0 40.6 -24.5
F12 -6.5 -4.0 -27.3
F13 -3.8 8.4 2.7
H14 36.4 2.1 26.2
H15 -20.2 -68.0 14.7
H16 5.3 3.8 8.7
H17 -25.8 -9.7 -12.4
H18 -43.7 -2.0 -27.3
H19 38.0 37.1 -2.3
H20 -40.8 5.6 6.1
H21 18.5 1.3 5.5
H22 4.1 19.1 18.9